# Calculated deprotonation enthalpies of NCC1CN(CN)CCO1 (isolated molecules, 298.15 K, from a machine-learned potential, ±0.02 eV)

ion formed	atom	deprotonation enthalpy (eV)
[NH-]CN1CCOC(CN)C1	N	16.749
[NH-]CC1CN(CN)CCO1	N	17.058